Bond dissociation enthalpies (calculated, gas phase, 298.15 K, some bonds left out, machine-learned potential, ±0.5 kcal/mol)

C=C(C)CPB(O)O:

bond	radicals formed	bond dissociation enthalpy (kcal/mol)
B-O	C=C(C)CP[B]O + hydroxyl radical, [OH]	145.1
C-H	[CH]=C(C)CPB(O)O + hydrogen atom, [H]	112.2
O-H	C=C(C)CPB([O])O + hydrogen atom, [H]	100.3
C-C	C=[C]CPB(O)O + methyl radical, [CH3]	98.9
C-C	C=[C]C + [CH2]PB(O)O	93.4
C-H	[CH2]C(=C)CPB(O)O + hydrogen atom, [H]	88.4
C-H	C=C(C)[CH]PB(O)O + hydrogen atom, [H]	84.7
B-P	C=C(C)C[PH] + O[B]O	83.0
P-H	C=C(C)C[P]B(O)O + hydrogen atom, [H]	81.5
C-P	[CH2]C(=C)C + OB(O)[PH]	58.9

C=CC=CC(=O)C(=O)O:

bond	radicals formed	bond dissociation enthalpy (kcal/mol)
C-C	vinyl radical, [CH]=C + [CH]=CC(=O)C(=O)O	118.0
C-H	C=CC=[C]C(=O)C(=O)O + hydrogen atom, [H]	112.7
C-H	[CH]=CC=CC(=O)C(=O)O + hydrogen atom, [H]	112.2
C-O	C=CC=CC(=O)[C]=O + hydroxyl radical, [OH]	107.9
C-H	C=C[C]=CC(=O)C(=O)O + hydrogen atom, [H]	104.1
C-C	[CH]=CC=C + O=[C]C(=O)O	102.4
C-H	C=[C]C=CC(=O)C(=O)O + hydrogen atom, [H]	96.1
C-C	C=CC=C[C]=O + O=[C]O	81.4

N#CCC(=O)OCBr:

bond	radicals formed	bond dissociation enthalpy (kcal/mol)
C-C	[C]#N + [CH2]C(=O)OCBr	111.7
C-H	N#CCC(=O)O[CH]Br + hydrogen atom, [H]	99.9
C-O	N#CC[C]=O + [O]CBr	96.3
C-H	N#C[CH]C(=O)OCBr + hydrogen atom, [H]	90.8
C-O	N#CCC([O])=O + [CH2]Br	88.0
C-C	[CH2]C#N + O=[C]OCBr	83.0
C-Br	[CH2]OC(=O)CC#N + bromine atom, [Br]	67.9

O=C(NCO)NCBr:

bond	radicals formed	bond dissociation enthalpy (kcal/mol)
O-H	[O]CNC(=O)NCBr + hydrogen atom, [H]	107.8
N-H	O=C([N]CO)NCBr + hydrogen atom, [H]	105.3
N-H	O=C([N]CBr)NCO + hydrogen atom, [H]	104.7
C-N	O=[C]NCBr + [NH]CO	98.0
C-H	O=C(N[CH]O)NCBr + hydrogen atom, [H]	97.3
C-H	O=C(N[CH]Br)NCO + hydrogen atom, [H]	96.9
C-N	O=[C]NCO + [NH]CBr	96.5
C-N	[NH]C(=O)NCBr + [CH2]O	94.8
C-O	[CH2]NC(=O)NCBr + hydroxyl radical, [OH]	94.2
C-N	[NH]C(=O)NCO + [CH2]Br	92.3
C-Br	[CH2]NC(=O)NCO + bromine atom, [Br]	65.0